Calculated bond dissociation enthalpy by substituent (isolated molecules, 298.15 K, from a machine-learned potential, ±0.02 eV):

| substituent | molecule | product | bond dissociation enthalpy (eV) |
| --- | --- | --- | --- |
| amino | CC(CN)Cc1ccccc1 | CC([CH]c1ccccc1)CN + [H] | 3.818 |
| methylthio | CSCC(C)Cc1ccccc1 | CSCC(C)[CH]c1ccccc1 + [H] | 3.845 |
| methoxycarbonyl | COC(=O)CC(C)Cc1ccccc1 | COC(=O)CC(C)[CH]c1ccccc1 + [H] | 3.864 |
| formyl | CC(CC=O)Cc1ccccc1 | CC([CH]c1ccccc1)CC=O + [H] | 3.881 |
| hydroxy | CC(CO)Cc1ccccc1 | CC([CH]c1ccccc1)CO + [H] | 3.801 |
| methylsulfonyl | CC(Cc1ccccc1)CS(C)(=O)=O | CC([CH]c1ccccc1)CS(C)(=O)=O + [H] | 3.900 |
| hydroxymethyl | CC(CCO)Cc1ccccc1 | CC([CH]c1ccccc1)CCO + [H] | 3.785 |
| carboxy | CC(CC(=O)O)Cc1ccccc1 | CC([CH]c1ccccc1)CC(=O)O + [H] | 3.875 |